# Proton affinities, calculated (gas phase, 298.15 K, ±3 kJ/mol)

## CSC12CCCOC1CC(Cl)CCC2

| ion formed | atom | proton affinity (kJ/mol) |
| --- | --- | --- |
| C[SH+]C12CCCOC1CC(Cl)CCC2 | S | 871.7 |
| CSC12CCC[OH+]C1CC(Cl)CCC2 | O | 856.4 |

## O=CC(CCc1cn[nH]c1)n1cnc(S(=O)(=O)c2cccnc2)n1

| ion formed | atom | proton affinity (kJ/mol) |
| --- | --- | --- |
| O=CC(CCc1c[nH][nH+]c1)n1cnc(S(=O)(=O)c2cccnc2)n1 | N | 948.4 |
| O=CC(CCc1cn[nH]c1)n1cnc(S(=O)(=O)c2ccc[nH+]c2)n1 | N | 922.1 |
| O=CC(CCc1cn[nH]c1)n1c[nH+]c(S(=O)(=O)c2cccnc2)n1 | N | 916.9 |
| O=CC(CCc1cn[nH]c1)n1cnc(S(=O)(=O)c2cccnc2)[nH+]1 | N | 881.7 |